Electron affinities of radicals (computed, isolated molecules, 298.15 K, ±0.5 kcal/mol):

radical: anion | electron affinity (kcal/mol)
N[C](S)C(=O)OCCl: N[C-](S)C(=O)OCCl | 39.7
NC([S])C(=O)OCCl: NC([S-])C(=O)OCCl | 63.5
[NH]C(=O)C1CC(CO)CCC1=O: [NH-]C(=O)C1CC(CO)CCC1=O | 79.6
NC(=O)[C]1CC(CO)CCC1=O: NC(=O)[C-]1CC(CO)CCC1=O | 63.8
NC(=O)C1CC(C[O])CCC1=O: NC(=O)C1CC(C[O-])CCC1=O | 53.0
NC(=O)C1CC(CO)C[CH]C1=O: NC(=O)C1CC(CO)C[CH-]C1=O | 54.2
COC1CCCC([S])O1: COC1CCCC([S-])O1 | 55.0
CN(C)C1=C[N]C(C(C)(C)C)=N1: CN(C)c1c[n-]c(C(C)(C)C)n1 | 43.5